**Calculated geometry (gas phase, Å, at the energy minimum)**

**CN(/C=C/CO)COc1ccccc1, C11H15NO2**

29
CN(/C=C/CO)COc1ccccc1 C11H15NO2
C -0.7546 0.5924 -2.5494
N -1.2851 0.6098 -1.2015
C -2.0795 -0.4600 -0.8138
C -2.5715 -1.4263 -1.6013
C -3.4617 -2.4898 -1.0527
O -2.8772 -3.7865 -1.1519
C -0.4352 1.1469 -0.2049
O 0.6671 0.2620 0.0123
C 1.6011 0.6423 0.9278
C 1.5413 1.8213 1.6670
C 2.5557 2.1058 2.5821
C 3.6169 1.2337 2.7642
C 3.6666 0.0566 2.0180
C 2.6685 -0.2402 1.1061
H -0.1846 1.5037 -2.7130
H -0.1039 -0.2689 -2.7244
H -1.5756 0.5627 -3.2631
H -2.3333 -0.4495 0.2406
H -2.3186 -1.4832 -2.6517
H -3.7147 -2.2588 -0.0130
H -4.3929 -2.5589 -1.6132
H -1.9851 -3.7176 -0.8047
H -0.9941 1.2631 0.7262
H -0.0559 2.1166 -0.5320
H 0.7278 2.5199 1.5469
H 2.5032 3.0218 3.1537
H 4.3971 1.4636 3.4747
H 4.4873 -0.6342 2.1501
H 2.6909 -1.1481 0.5207

Rotational constants (GHz): 1.392, 0.271, 0.247

**N#CCn1ccc(=O)cc1, C7H6N2O**

16
N#CCn1ccc(=O)cc1 C7H6N2O
N -3.6473 -0.0426 0.0966
C -2.6818 0.4055 -0.3535
C -1.4458 0.9693 -0.9222
N -0.2534 0.3745 -0.3622
C 0.2785 0.8661 0.8042
C 1.3191 0.2699 1.4234
C 1.9274 -0.9469 0.8934
O 2.8841 -1.5027 1.4212
C 1.2899 -1.4390 -0.3245
C 0.2502 -0.7892 -0.8889
H -1.4537 0.8177 -1.9996
H -1.4325 2.0418 -0.7386
H -0.1899 1.7629 1.1839
H 1.7215 0.6933 2.3307
H 1.6721 -2.3409 -0.7771
H -0.2382 -1.1397 -1.7869

Rotational constants (GHz): 3.547, 0.762, 0.723

**NN[C@]1(Br)CC[C@H]2C[C@H]3[C@@H](O)N[C@H](N)C[C@@H]3S[C@H]2C1, C12H23BrN4OS**

42
NN[C@]1(Br)CC[C@H]2C[C@H]3[C@@H](O)N[C@H](N)C[C@@H]3S[C@H]2C1 C12H23BrN4OS
N -1.4035 2.9902 -3.7788
N -0.2953 2.1185 -3.6792
C 0.4213 2.0756 -2.4646
Br 1.1408 3.9512 -2.0045
C 1.6329 1.1722 -2.6049
C 1.1983 -0.2917 -2.7215
C 0.3078 -0.7388 -1.5572
C 1.1011 -0.8543 -0.2556
C 0.2727 -1.3738 0.9134
C 1.1342 -1.5913 2.1538
O 1.7753 -0.3398 2.4322
N 0.3261 -2.0899 3.2320
C -0.7558 -1.2082 3.6471
N -1.3791 -1.8412 4.7935
C -1.6723 -0.9892 2.4489
C -0.8894 -0.4469 1.2586
S -2.0381 -0.2871 -0.1336
C -0.8883 0.2140 -1.4398
C -0.4488 1.6736 -1.2856
H -2.2004 2.5434 -3.3474
H -1.2032 3.8492 -3.2698
H 0.3175 2.2928 -4.4624
H 2.2121 1.4734 -3.4794
H 2.2723 1.3174 -1.7358
H 2.0875 -0.9241 -2.7628
H 0.6567 -0.4292 -3.6582
H -0.0914 -1.7293 -1.7935
H 1.9417 -1.5341 -0.4256
H 1.5369 0.1056 0.0248
H -0.1488 -2.3496 0.6533
H 1.8973 -2.3445 1.9394
H 2.3762 -0.4690 3.1689
H 0.8812 -2.3386 4.0410
H -0.3809 -0.2342 3.9843
H -1.8456 -2.6908 4.4987
H -2.0769 -1.2311 5.1976
H -2.4747 -0.3012 2.7217
H -2.1226 -1.9491 2.1802
H -0.4976 0.5421 1.5080
H -1.4815 0.1273 -2.3532
H 0.1249 1.8089 -0.3705
H -1.3203 2.3218 -1.2134

Rotational constants (GHz): 0.532, 0.139, 0.134